**Bond dissociation enthalpies (computed, isolated molecules, 298.15 K, machine-learned potential, ±0.02 eV)**

N#CC=CCS

| bond | radicals formed | bond dissociation enthalpy (eV) |
| --- | --- | --- |
| C-S | [CH2]C=CC#N + sulfanyl radical ([SH]) | 2.504 |
| C-H | N#CC=C[CH]S + hydrogen atom ([H]) | 3.447 |
| S-H | N#CC=CC[S] + hydrogen atom ([H]) | 3.813 |
| C-C | [CH]=CC#N + [CH2]S | 4.261 |
| C-H | N#C[C]=CCS + hydrogen atom ([H]) | 4.664 |
| C-H | N#CC=[C]CS + hydrogen atom ([H]) | 4.841 |
| C-C | [C]#N + [CH]=CCS | 5.763 |

N#CC=CC[N+](=O)[O-]

| bond | radicals formed | bond dissociation enthalpy (eV) |
| --- | --- | --- |
| C-N | [CH2]C=CC#N + O=[N+][O-] | 1.776 |
| C-H | N#CC=C[CH][N+](=O)[O-] + hydrogen atom ([H]) | 3.592 |
| C-C | [CH]=CC#N + [CH2][N+](=O)[O-] | 4.403 |
| C-H | N#C[C]=CC[N+](=O)[O-] + hydrogen atom ([H]) | 4.673 |
| C-H | N#CC=[C]C[N+](=O)[O-] + hydrogen atom ([H]) | 4.893 |
| C-C | [C]#N + [CH]=CC[N+](=O)[O-] | 5.680 |

N#CC=CCc1ccc(C(F)(F)F)cc1

| bond | radicals formed | bond dissociation enthalpy (eV) |
| --- | --- | --- |
| C-H | N#CC=C[CH]c1ccc(C(F)(F)F)cc1 + hydrogen atom ([H]) | 3.504 |
| C-C | [CH2]C=CC#N + FC(F)(F)c1cc[c]cc1 | 3.747 |
| C-C | [CH]=CC#N + [CH2]c1ccc(C(F)(F)F)cc1 | 4.005 |
| C-H | N#C[C]=CCc1ccc(C(F)(F)F)cc1 + hydrogen atom ([H]) | 4.667 |
| C-H | N#CC=[C]Cc1ccc(C(F)(F)F)cc1 + hydrogen atom ([H]) | 4.792 |
| C-C | N#CC=CCc1cc[c]cc1 + F[C](F)F | 4.797 |
| C-H | N#CC=CCc1[c]cc(C(F)(F)F)cc1 + hydrogen atom ([H]) | 4.910 |
| C-H | N#CC=CCc1c[c]c(C(F)(F)F)cc1 + hydrogen atom ([H]) | 4.952 |
| C-F | N#CC=CCc1ccc([C](F)F)cc1 + fluorine atom ([F]) | 5.166 |
| C-C | [C]#N + [CH]=CCc1ccc(C(F)(F)F)cc1 | 5.779 |